Vibrations of C=CCC/C=C/SC, C7H12S (computed, gas phase, harmonic):

Harmonic vibrations (cm^-1): 34, 52, 85, 111, 146, 164, 188, 286, 332, 359, 430, 480, 658, 736, 774, 838, 859, 875, 935, 960, 975, 982, 996, 1022, 1043, 1087, 1147, 1190, 1266, 1281, 1315, 1321, 1356, 1359, 1364, 1460, 1476, 1486, 1491, 1491, 1671, 1693, 3022, 3029, 3047, 3077, 3084, 3134, 3138, 3141, 3142, 3150, 3155, 3235
Zero-point energy: 107.4 kcal/mol
Entropy at 298.15 K (vibrations below 60 cm^-1 counted as 60): 425.5 J/(mol K)
Rotational constants (GHz): 3.148, 0.684, 0.589